## Bonds broken and formed, computed (gas phase, 298.15 K, bond dissociation enthalpies in kcal/mol, ±0.5 kcal/mol)

Nc1ccc(C(=O)O)s1 + hydrogen ([H][H]) → water (O) + Nc1ccc(C=O)s1
Broken: O-C in Nc1ccc(C(=O)O)s1 107.0, H-H in hydrogen ([H][H]) 104.1
Formed: O-H in water (O) 118.6, C-H in Nc1ccc(C=O)s1 89.9
ΔH = 211.1 - 208.5 = 2.6 kcal/mol

CCC(=O)C=O + chloromethane (CCl) → 2-butanone (CCC(C)=O) + O=CCl
Broken: C-C in CCC(=O)C=O 72.6, C-Cl in chloromethane (CCl) 83.6
Formed: C-C in 2-butanone (CCC(C)=O) 84.4, C-Cl in O=CCl 82.9
ΔH = 156.2 - 167.3 = -11.1 kcal/mol